Calculated positions (Å), displacements from the relaxed shape (Å), forces (eV/Å, ±0.009) and work on the way back, half of force times distance (eV), a distorted molecule. Atoms in the order of the SMILES, hydrogens last

CC(C)C(=C=O)CN(C)C

atom  x (Å)   y (Å)   z (Å)   dx (Å)  dy (Å)  dz (Å)  Fx (eV/Å)  Fy (eV/Å)  Fz (eV/Å)  work (eV)
C1    0.051   2.856   -0.795  -0.008  0.058   0.021   0.629      -3.369     -2.176     0.123
C2    0.049   1.295   -0.834  -0.067  0.018   0.009   4.113      0.974      0.658      0.126
C3    1.122   0.799   -1.940  0.053   0.007   -0.010  -4.885     -0.103     -0.528     0.127
C4    0.453   0.723   0.548   -0.047  0.023   0.043   -1.004     -1.910     -1.716     0.035
C5    0.709   1.493   1.560   -0.002  0.011   0.020   0.644      1.875      2.594      -0.036
O6    0.957   2.219   2.486   0.049   0.049   0.023   -0.535     -1.657     -2.098     0.078
C7    0.496   -0.855  0.680   -0.126  -0.065  -0.014  5.880      3.124      1.016      0.479
N8    -0.578  -1.579  0.315   0.014   -0.094  0.026   -4.205     5.292      -0.296     0.282
C9    -1.728  -1.183  1.192   -0.034  -0.011  0.014   1.085      -2.551     -0.572     0.008
C10   -0.350  -2.872  0.284   0.005   0.045   0.019   1.032      -6.000     -0.033     0.133
H11   -0.570  3.152   -0.059  0.072   -0.009  0.004   -2.333     1.321      2.155      0.086
H12   1.017   3.180   -0.559  -0.025  -0.039  0.036   1.515      0.686      0.009      0.032
H13   -0.267  3.121   -1.782  -0.008  -0.061  0.002   -0.111     0.874      -0.324     0.027
H14   -0.902  0.946   -1.051  -0.021  0.052   0.027   -1.767     -0.797     -0.644     0.011
H15   0.735   1.188   -2.932  -0.032  -0.004  -0.033  0.775      -0.362     1.013      0.028
H16   2.078   1.090   -1.738  -0.009  -0.038  -0.015  2.440      1.164      0.588      0.038
H17   1.102   -0.280  -1.994  0.032   0.015   0.009   -0.060     -0.311     -0.060     0.004
H18   0.847   -1.019  1.728   -0.039  -0.003  -0.013  -0.444     -0.258     0.057      -0.009
H19   1.465   -1.163  0.121   0.028   0.007   0.048   -1.686     0.253      0.359      0.014
H20   -2.618  -1.675  0.784   -0.023  0.001   -0.046  0.110      0.107      0.469      0.012
H21   -1.822  -0.146  1.154   0.054   -0.047  -0.027  -0.271     1.626      0.015      0.046
H22   -1.467  -1.510  2.228   0.027   -0.019  0.015   -0.533     0.143      -0.446     0.012
H23   -1.255  -3.391  -0.049  0.000   0.038   0.021   0.182      -0.269     0.231      0.003
H24   -0.026  -3.285  1.293   0.056   0.028   0.036   -0.267     0.014      -0.668     0.019
H25   0.446   -3.134  -0.443  -0.006  0.011   -0.013  -0.303     0.133      0.400      0.001

Sum of the work: 1.679 eV. Energy above the relaxed shape: 1.599 eV